Calculated conformers (gas phase, atoms numbered as in the SMILES, hydrogens last, ±0.004 eV)

CS(=O)(=O)C/C=C\C1CCC1:

conformer: shape | ΔE (eV)
- 1: C1-S2-C5-C6 -64°; S2-C5-C6-C7 106°; C6-C7-C8-C9 134° | 0.000
- 2: C1-S2-C5-C6 56°; S2-C5-C6-C7 84°; C6-C7-C8-C9 136° | 0.008
- 3: C1-S2-C5-C6 176°; S2-C5-C6-C7 88°; C6-C7-C8-C9 138° | 0.039

C=C[C@@H](C=O)C[C@H](C=C)c1ccc(Cl)cc1:

- 1: C1-C2-C3-C4 109°; C2-C3-C4-O5 123°; C2-C3-C6-C7 63°; C3-C6-C7-C8 180°; C6-C7-C8-C9 116° | 0.000
- 2: C1-C2-C3-C4 108°; C2-C3-C4-O5 112°; C2-C3-C6-C7 174°; C3-C6-C7-C8 -59°; C6-C7-C8-C9 117° | 0.031
- 3: C1-C2-C3-C4 119°; C2-C3-C4-O5 9°; C2-C3-C6-C7 67°; C3-C6-C7-C8 -174°; C6-C7-C8-C9 -3° | 0.032
- 4: C1-C2-C3-C4 -27°; C2-C3-C4-O5 117°; C2-C3-C6-C7 167°; C3-C6-C7-C8 -63°; C6-C7-C8-C9 116° | 0.059
- 5: C1-C2-C3-C4 -35°; C2-C3-C4-O5 126°; C2-C3-C6-C7 58°; C3-C6-C7-C8 179°; C6-C7-C8-C9 115° | 0.062

N#CC(=O)c1cc(SCc2nonc2F)nc(F)c1CO:

- 1: C2-C3-C5-C6 15°; C6-C7-S8-C9 167°; C7-S8-C9-C10 -77°; S8-C9-C10-N11 114°; C17-C19-C20-O21 105°; hydrogen bond O21-H···O4 2.09 Å | 0.000
- 2: C2-C3-C5-C6 16°; C6-C7-S8-C9 -178°; C7-S8-C9-C10 168°; S8-C9-C10-N11 101°; C17-C19-C20-O21 103°; hydrogen bond O21-H···O4 2.10 Å | 0.024
- 3: C2-C3-C5-C6 137°; C6-C7-S8-C9 -179°; C7-S8-C9-C10 67°; S8-C9-C10-N11 58°; C17-C19-C20-O21 135° | 0.037
- 4: C2-C3-C5-C6 136°; C6-C7-S8-C9 166°; C7-S8-C9-C10 -76°; S8-C9-C10-N11 114°; C17-C19-C20-O21 137° | 0.056
- 5: C2-C3-C5-C6 -23°; C6-C7-S8-C9 -179°; C7-S8-C9-C10 67°; S8-C9-C10-N11 57°; C17-C19-C20-O21 116° | 0.061

O=C(c1nnno1)C(F)F:

- 1: O1-C2-C3-N4 -179°; O1-C2-C8-F9 120° | 0.000
- 2: O1-C2-C3-N4 0°; O1-C2-C8-F9 121° | 0.039
- 3: O1-C2-C3-N4 19°; O1-C2-C8-F9 -3° | 0.077